Reaction energies (calculated, gas phase, 298.15 K, ±3 kJ/mol)

reaction: ΔH (kJ/mol) | ΔG (kJ/mol) | log10 K
- C1CNC2OCSC2C1 + hydrogen peroxide, OO ⇌ O=S1COC2NCCCC21 + water, O: -196.7 | -191.0 | 33.5
- C1CNC2OCSC2C1 + chlorine, ClCl ⇌ ClC12CCCNC1OCS2 + hydrogen chloride, Cl: -119.1 | -115.9 | 20.3
- C1CNC2SCCCC23CCC3C1 + chlorine, ClCl ⇌ ClC1CCC2CCC23CCCSC3N1 + hydrogen chloride, Cl: -132.1 | -130.7 | 22.9
- C1CNC2SCCCC23CCC3C1 + hydrogen peroxide, OO ⇌ O=S1CCCC23CCC2CCCNC13 + water, O: -233.1 | -226.8 | 39.7